Tautomers (computed, gas phase, 298.15 K, from a machine-learned potential, ±0.5 kcal/mol)

| tautomer A | tautomer B | ΔH (A to B) (kcal/mol) | ΔG (A to B) (kcal/mol) | B at equilibrium (%) |
| --- | --- | --- | --- | --- |
| CCC=CC(=O)CC(=O)O | CC=CCC(=O)CC(=O)O | 1.7 | 1.5 | 7 |
| CCC=CC(=O)CC(=O)O | CC=CCC(O)=CC(=O)O | -1.1 | -0.7 | 78 |
| CCC=CC(=O)CC(=O)O | CC=CC=C(O)CC(=O)O | 5.3 | 5.3 | <1 |
| CCC=CC(=O)CC(=O)O | CC=CCC(=O)C=C(O)O | 6.2 | 6.6 | <1 |
| CCC=CC(=O)CC(C)(C)C | CC=CCC(O)=CC(C)(C)C | 13.2 | 13.1 | <1 |
| CCC=CC(=O)CC(C)(C)C | CC=CC=C(O)CC(C)(C)C | 7.1 | 6.8 | <1 |
| CCC=CC(=O)CC(C)(C)C | CCC=CC(O)=CC(C)(C)C | 10.9 | 10.6 | <1 |
| CCC=CC(=O)CC(C)(C)C | CC=CCC(=O)CC(C)(C)C | 1.5 | 1.4 | 9 |
| CCC=CC(=O)CC(C)C | CCC=CC(O)=CC(C)C | 9.6 | 9.2 | <1 |
| CCC=CC(=O)CC(C)C | CC=CC=C(O)CC(C)C | 7.0 | 6.6 | <1 |
| CCC=CC(=O)CC(C)C | CC=CCC(O)=CC(C)C | 11.4 | 11.0 | <1 |
| CCC=CC(=O)CC(C)C | CC=CCC(=O)CC(C)C | 1.3 | 0.7 | 22 |
| CCC=CC(=O)CC(N)=O | CC=CCC(=O)C=C(N)O | 5.2 | 5.6 | <1 |
| CCC=CC(=O)CC(N)=O | CC=CCC(O)=CC(=N)O | 15.7 | 16.4 | <1 |
| CCC=CC(=O)CC(N)=O | CC=CCC(=O)CC(=N)O | 15.5 | 15.1 | <1 |
| CCC=CC(=O)CCO | CC=CCC(=O)CCO | 2.2 | 2.0 | 3 |
| CCC=CC(=O)CCO | CC=CCC(O)=CCO | 11.7 | 11.7 | <1 |
| CCC=CC(=O)CCO | CC=CC=C(O)CCO | 9.0 | 8.9 | <1 |
| CCC=CC(=O)CCO | CCC=CC(O)=CCO | 9.1 | 9.2 | <1 |
| CCC=CC(=O)CN(C)C | CC=CCC(=O)CN(C)C | 1.6 | 1.3 | 10 |
| CCC=CC(=O)CN(C)C | CC=CC=C(O)CN(C)C | 3.1 | 3.5 | <1 |
| CCC=CC(=O)CN(C)C | CC=CCC(O)=CN(C)C | 7.0 | 6.8 | <1 |
| CCC=CC(=O)CN(C)C | CCC=CC(O)=CN(C)C | 4.3 | 4.2 | <1 |
| CCC=CC(=O)CNC(C)=O | CCCC=C(O)C=NC(C)=O | 11.4 | 11.9 | <1 |
| CCC=CC(=O)CNC(C)=O | C=C(O)NCC(=O)C=CCC | 25.4 | 26.3 | <1 |
| CCC=CC(=O)CNC(C)=O | C=C(O)NCC(O)=CC=CC | 34.4 | 35.6 | <1 |
| CCC=CC(=O)CNC(C)=O | C=C(O)NCC(=O)CC=CC | 27.1 | 27.5 | <1 |
| CCC=CC(=O)CO | CCC=CC(O)C=O | 6.7 | 6.4 | <1 |
| CCC=CC(=O)CO | CC=CCC(O)=CO | 12.9 | 12.4 | <1 |
| CCC=CC(=O)CO | CCC=CC(O)=CO | 8.3 | 8.2 | <1 |
| CCC=CC(=O)CO | CC=CCC(=O)CO | 1.9 | 1.5 | 7 |